# Isomers, calculated (isolated molecules, 298.15 K)

## C11H13NO4S (±0.012 eV)

isomer: enthalpy above the lowest of these (eV)
- COc1ccc(/C=N/C(=O)CS(C)(=O)=O)cc1: 0.000
- COc1ccc(/C=N\C(=O)CS(C)(=O)=O)cc1: 0.124

## C9H10F2O (±0.02 eV)

- FC(F)/C=C/C=C/C=C/[C@@H]1CO1: 2.701
- O[C@@H](CC(F)F)c1ccccc1: 0.000

## C6H9ClO (±0.008 eV)

- Cl[C@@H]1O[C@@H]1C1CCC1: 0.037
- Cl[C@@H]1O[C@H]1C1CCC1: 0.000

## C11H13NO (±0.01 eV)

- C=CC/N=C\c1ccc(OC)cc1: 0.231
- C=CC/N=C/c1ccc(OC)cc1: 0.000

## C8H13NO4 (±0.01 eV)

- CC(C)(C)[C@@H](O)/C=C/C(=O)[N+](=O)[O-]: 0.000
- CC(C)(C)[C@@H](O)/C=C\C(=O)[N+](=O)[O-]: 0.085

## C13H17F2N (±0.011 eV)

- C=CC#C[C@@]12CC[C@@H](C)C[C@@H]1N(C(F)F)C2: 0.000
- C=CC#C[C@@]12CC[C@@H](C)C[C@H]1N(C(F)F)C2: 0.452
- C=CC#C[C@@]12CC[C@H](C)C[C@@H]1N(C(F)F)C2: 0.093
- C=CC#C[C@@]12CC[C@H](C)C[C@H]1N(C(F)F)C2: 0.546

## C7H15NO (±0.018 eV)

- CCC(C)(C)NC(C)=O: 0.000
- CC(C)(C)[C@@H]1O[C@H]1CN: 1.704

## C10H13N5O2 (±0.012 eV)

- O/N=C/[C@@]12CC[C@@H]1[C@@H](/N=C\c1cc[nH]n1)ON2: 0.110
- O/N=C\[C@@]12CC[C@@H]1[C@@H](/N=C/c1cc[nH]n1)ON2: 0.000
- O/N=C\[C@@]12CC[C@@H]1[C@H](/N=C/c1cc[nH]n1)ON2: 0.072
- O/N=C/[C@@]12CC[C@H]1[C@H](/N=C/c1cc[nH]n1)ON2: 1.302